Proton affinities (calculated, isolated molecules, 298.15 K, machine-learned potential, ±2 kJ/mol)

C=CC=CC(=O)C=O

ion formed: atom; proton affinity (kJ/mol)
C=CC=CC(=[OH+])C=O: O; 840.1
C=CC=CC(=O)C=[OH+]: O; 785.8

C=CC=CC(=O)CC#N

C=CC=CC(=[OH+])CC#N: O; 833.0
C=CC=CC(=O)CC#[NH+]: N; 804.3

C=CC=CC(=O)COC

C=CC=CC(=[OH+])COC: O; 898.1

C=CC=CC(=O)Cl

C=CC=CC(=[OH+])Cl: O; 805.9